**Geometry, computed (isolated molecules, Å, at the energy minimum)**

O=C(Cc1nc(O)ncc1NO)[C@H]1Cc2scnc2[C@H]2CCC[C@@H]12, C16H18N4O3S

42
O=C(Cc1nc(O)ncc1NO)[C@H]1Cc2scnc2[C@H]2CCC[C@@H]12
O 2.21 1.35 -0.05
C 1.03 1.50 0.19
C 0.57 1.80 1.61
C 0.71 0.58 2.48
N -0.40 -0.10 2.75
C -0.27 -1.17 3.52
O -1.40 -1.84 3.77
N 0.85 -1.64 4.05
C 1.97 -0.96 3.77
C 1.96 0.18 2.98
N 3.10 0.97 2.72
O 4.28 0.30 3.14
C -0.03 1.37 -0.88
C 0.58 1.30 -2.27
C -0.51 0.98 -3.25
S -0.44 1.28 -4.94
C -2.02 0.61 -5.10
N -2.56 0.19 -4.00
C -1.70 0.40 -2.94
C -2.09 -0.02 -1.55
C -2.38 -1.52 -1.49
C -0.98 -2.14 -1.49
C -0.16 -1.21 -0.58
C -0.92 0.14 -0.56
H -0.47 2.11 1.63
H 1.21 2.59 1.99
H -1.15 -2.58 4.34
H 2.89 -1.32 4.20
H 3.20 1.12 1.72
H 4.66 0.92 3.77
H -0.67 2.25 -0.80
H 1.06 2.25 -2.51
H 1.37 0.55 -2.30
H -2.50 0.55 -6.06
H -2.96 0.56 -1.24
H -3.00 -1.85 -2.32
H -2.89 -1.75 -0.56
H -0.97 -3.17 -1.15
H -0.58 -2.13 -2.51
H 0.87 -1.11 -0.92
H -0.12 -1.61 0.43
H -1.34 0.28 0.43

Rotational constants (GHz): 0.452, 0.132, 0.111

O=C(Cc1nc(O)ncc1NO)[C@H]1Cc2scnc2[C@@H]2CCC[C@H]21, C16H18N4O3S

42
O=C(Cc1nc(O)ncc1NO)[C@H]1Cc2scnc2[C@@H]2CCC[C@H]21
O -0.15 -1.80 0.62
C 0.81 -1.10 0.34
C 1.54 -0.34 1.44
C 0.61 0.35 2.39
N 0.48 1.67 2.24
C -0.32 2.28 3.10
O -0.45 3.61 2.91
N -0.99 1.74 4.10
C -0.86 0.42 4.24
C -0.08 -0.34 3.39
N 0.12 -1.74 3.52
O -0.70 -2.26 4.56
C 1.36 -1.00 -1.06
C 0.94 -2.22 -1.91
C -0.42 -2.06 -2.50
S -1.31 -3.31 -3.28
C -2.59 -2.20 -3.56
N -2.40 -0.99 -3.12
C -1.16 -0.91 -2.52
C -0.65 0.34 -1.89
C -0.85 1.66 -2.62
C 0.25 2.59 -2.05
C 1.21 1.67 -1.25
C 0.87 0.28 -1.77
H 2.12 -1.09 1.99
H 2.23 0.39 1.02
H -1.05 3.91 3.60
H -1.40 -0.05 5.05
H -0.20 -2.18 2.66
H -0.06 -2.68 5.14
H 2.45 -0.97 -0.99
H 0.98 -3.12 -1.29
H 1.68 -2.35 -2.71
H -3.49 -2.52 -4.08
H -1.07 0.43 -0.88
H -0.71 1.50 -3.69
H -1.86 2.06 -2.49
H -0.17 3.35 -1.40
H 0.77 3.10 -2.85
H 1.00 1.76 -0.19
H 2.26 1.93 -1.40
H 1.26 0.20 -2.80

Rotational constants (GHz): 0.348, 0.150, 0.124

O=C(Cc1nc(O)ncc1NO)[C@H]1Cc2scnc2[C@@H]2CCC[C@@H]21, C16H18N4O3S

42
O=C(Cc1nc(O)ncc1NO)[C@H]1Cc2scnc2[C@@H]2CCC[C@@H]21
O -0.68 0.77 2.43
C -0.93 0.86 1.25
C -2.33 0.57 0.73
C -2.34 -0.88 0.33
N -2.20 -1.16 -0.96
C -2.17 -2.44 -1.28
O -2.02 -2.71 -2.59
N -2.27 -3.48 -0.45
C -2.40 -3.19 0.84
C -2.44 -1.88 1.31
N -2.63 -1.53 2.66
O -2.42 -2.66 3.50
C 0.12 1.22 0.22
C 0.23 2.75 0.18
C 1.38 3.13 -0.70
S 1.59 4.65 -1.47
C 3.06 4.06 -2.16
N 3.37 2.84 -1.86
C 2.41 2.30 -1.02
C 2.51 0.90 -0.53
C 2.30 -0.17 -1.64
C 1.49 -1.31 -0.97
C 1.43 -0.95 0.52
C 1.47 0.58 0.55
H -2.56 1.18 -0.15
H -3.05 0.76 1.53
H -2.01 -3.67 -2.67
H -2.47 -4.02 1.53
H -1.95 -0.83 2.95
H -3.25 -2.71 3.99
H -0.23 0.87 -0.75
H 0.40 3.12 1.20
H -0.70 3.19 -0.18
H 3.66 4.69 -2.80
H 3.51 0.76 -0.10
H 1.75 0.26 -2.47
H 3.25 -0.51 -2.03
H 1.95 -2.28 -1.14
H 0.49 -1.35 -1.40
H 0.56 -1.37 1.02
H 2.31 -1.34 1.03
H 1.79 0.95 1.53

Rotational constants (GHz): 0.432, 0.135, 0.123